# Proton affinities, computed (gas phase, 298.15 K, machine-learned potential, ±0.02 eV)

## C[Si](C)(C)COC(=O)OCS

ion formed	atom	proton affinity (eV)
C[Si](C)(C)COC(=[OH+])OCS	O	8.780
C[Si](C)(C)COC(=O)OC[SH2+]	S	8.139
C[Si](C)(C)C[OH+]C(=O)OCS	O	7.952
C[Si](C)(C)COC(=O)[OH+]CS	O	7.870

## O=CCCC(=O)CF

ion formed	atom	proton affinity (eV)
O=CCCC(=[OH+])CF	O	8.743

## CC(=O)NCNC(=O)OC[N+](=O)[O-]

ion formed	atom	proton affinity (eV)
CC(=[OH+])NCNC(=O)OC[N+](=O)[O-]	O	9.379

## O=[N+]([O-])COS(=O)(=O)c1ccccc1

ion formed	atom	proton affinity (eV)
O=[N+]([O-])COS(=O)(=[OH+])c1ccccc1	O	8.267
O=[N+]([O-])C[OH+]S(=O)(=O)c1ccccc1	O	7.672

## CCOC1CC(CN)C1NC(=O)c1ccc2ccccc2c1

ion formed	atom	proton affinity (eV)
CCOC1CC(C[NH3+])C1NC(=O)c1ccc2ccccc2c1	N	10.531

## CCc1c[nH]c(F)n1

ion formed	atom	proton affinity (eV)
CCc1c[nH]c(F)[nH+]1	N	9.545

## NC(=O)C1CCC(=O)C(Br)C1

ion formed	atom	proton affinity (eV)
NC(=[OH+])C1CCC(=O)C(Br)C1	O	8.896

## O=C(O)c1cc2ccc(F)cc2o1

ion formed	atom	proton affinity (eV)
OC(=[OH+])c1cc2ccc(F)cc2o1	O	8.681

## CC(=O)NC1CC(O)CCC1=O

ion formed	atom	proton affinity (eV)
CC(=[OH+])NC1CC(O)CCC1=O	O	9.432

## CN(C)c1cccc(C(=O)NC[N+](=O)[O-])c1

ion formed	atom	proton affinity (eV)
C[NH+](C)c1cccc(C(=O)NC[N+](=O)[O-])c1	N	9.566
CN(C)c1cccc(C(=[OH+])NC[N+](=O)[O-])c1	O	9.151